# Electron affinities of radicals (calculated, gas phase, 298.15 K, from a machine-learned potential, ±2 kJ/mol)

radical: anion | electron affinity (kJ/mol)
[CH2]C(=O)OC(C)(C)CC1CC1: [CH2-]C(=O)OC(C)(C)CC1CC1 | 175
CO[C](NC(=O)c1ccccc1)C(=O)O: CO[C-](NC(=O)c1ccccc1)C(=O)O | 177
[CH2]S(=O)CC(=O)C(C)=O: [CH2-]S(=O)CC(=O)C(C)=O | 227
[CH2]C(=O)C(=O)CS(C)=O: [CH2-]C(=O)C(=O)CS(C)=O | 275
COC(=O)c1ccc2nc(C[O])[nH]c2c1: COC(=O)c1ccc2nc(C[O-])[nH]c2c1 | 287
CC(=O)C(=O)[CH]S(C)=O: CC(=O)C(=O)[CH-]S(C)=O | 294
[NH]C(=O)c1ccc2nc(C=O)[nH]c2c1: [NH-]C(=O)c1ccc2nc(C=O)[nH]c2c1 | 322
COC(=O)c1ccc2c(c1)[N]C(CO)=N2: COC(=O)c1ccc2nc(CO)[n-]c2c1 | 355
COC([N]C(=O)c1ccccc1)C(=O)O: COC([N-]C(=O)c1ccccc1)C(=O)O | 377
NC(=O)c1ccc2c(c1)[N]C(C=O)=N2: NC(=O)c1ccc2nc(C=O)[n-]c2c1 | 382
COC(NC(=O)c1ccccc1)C([O])=O: COC(NC(=O)c1ccccc1)C(=O)[O-] | 400